# Calculated proton affinities (isolated molecules, 298.15 K, ±0.5 kcal/mol)

## NC(=O)c1ccc(CO)s1

ion formed,atom,proton affinity (kcal/mol)
NC(=[OH+])c1ccc(CO)s1,O,215.1
NC(=O)c1ccc(C[OH2+])s1,O,188.5

## NC(=O)c1ccc([N+](=O)[O-])s1

ion formed,atom,proton affinity (kcal/mol)
NC(=[OH+])c1ccc([N+](=O)[O-])s1,O,200.8

## NC(=O)c1cccs1

ion formed,atom,proton affinity (kcal/mol)
NC(=[OH+])c1cccs1,O,211.5

## NCc1ccc(-c2cccs2)s1

ion formed,atom,proton affinity (kcal/mol)
[NH3+]Cc1ccc(-c2cccs2)s1,N,220.0

## NCc1ccc(C2CC2)s1

ion formed,atom,proton affinity (kcal/mol)
[NH3+]Cc1ccc(C2CC2)s1,N,221.5

## NCc1ccc(CC(=O)O)s1

ion formed,atom,proton affinity (kcal/mol)
[NH3+]Cc1ccc(CC(=O)O)s1,N,221.5
NCc1ccc(CC(O)=[OH+])s1,O,201.7

## NCc1ccc(N)s1

ion formed,atom,proton affinity (kcal/mol)
Nc1ccc(C[NH3+])s1,N,223.1
NCc1ccc([NH3+])s1,N,211.6

## NCc1ccc(Oc2ccccc2)s1

ion formed,atom,proton affinity (kcal/mol)
[NH3+]Cc1ccc(Oc2ccccc2)s1,N,220.8
NCc1ccc([OH+]c2ccccc2)s1,O,186.7